Reaction thermochemistry, computed (gas phase, 298.15 K, machine-learned potential, ±0.5 kcal/mol):

{"reaction": "OC=CF + Br (hydrogen bromide) → OCC(F)Br", "type": "addition of hydrogen bromide to the C=C bond", "heat_of_reaction_kcal_per_mol": -15.1}
{"reaction": "C1CC2SCCC2O1 + OO (hydrogen peroxide) → O=S1CCC2OCCC21 + O (water)", "type": "oxidation of the sulfur atom with hydrogen peroxide", "heat_of_reaction_kcal_per_mol": -50.4}